Tautomeric equilibria (calculated, isolated molecules, 298.15 K, ±0.6 kcal/mol):

tautomer A: tautomer B | ΔH (A to B) (kcal/mol) | ΔG (A to B) (kcal/mol)
C#CC1CCC(=O)C(C(=O)OC)C1: C#CC1CC=C(O)C(C(=O)OC)C1 | 8.8 | 9.2
C#CC1CCC(=O)C(C(=O)OC)C1: C#CC1CC=C(O)C(=C(O)OC)C1 | 28.2 | 28.0
C#CC1CCC(=O)C(C(=O)OC)C1: C#CC1CCC(O)=C(C(=O)OC)C1 | -2.7 | -2.1
C#CC1CCC(=O)C(C(C)(C)C)C1: C#CC1CC=C(O)C(C(C)(C)C)C1 | 11.2 | 11.1
C#CC1CCC(=O)C(C(C)(C)C)C1: C#CC1CCC(O)=C(C(C)(C)C)C1 | 12.2 | 11.8
C#CC1CCC(=O)C(C(C)=O)C1: C#CC1CC=C(O)C(C(C)=O)C1 | 8.9 | 9.5
C#CC1CCC(=O)C(C(C)=O)C1: C#CC1CCC(=O)C(C(=C)O)C1 | 10.9 | 12.1
C#CC1CCC(=O)C(C(C)=O)C1: C#CC1CC=C(O)C(C(=C)O)C1 | 21.0 | 21.5
C#CC1CCC(=O)C(C(C)=O)C1: C#CC1CCC(O)=C(C(=C)O)C1 | 14.3 | 15.2